# Calculated conformers (isolated molecules, atoms numbered as in the SMILES, hydrogens last, ±0.4 kJ/mol)

## FC(F)[C@@H]1C[C@@]2(/C=C\[C@@H]3CS[C@@H]4NCCC[C@H]34)C[C@@H]12

conformer,shape,relative energy (kJ/mol)
1,F1-C2-C4-C5 -72°; C5-C6-C7-C8 34°; C7-C8-C9-C10 -157°; S11 on C12 axial; C9 on C17 equatorial,0.00
2,F1-C2-C4-C5 -72°; C5-C6-C7-C8 36°; C7-C8-C9-C10 -166°; S11 on C12 axial; C9 on C17 equatorial,0.08
3,F1-C2-C4-C5 -74°; C5-C6-C7-C8 -86°; C7-C8-C9-C10 -132°; S11 on C12 axial; C9 on C17 equatorial,0.88
4,F1-C2-C4-C5 -72°; C5-C6-C7-C8 -84°; C7-C8-C9-C10 -134°; S11 on C12 axial; C9 on C17 equatorial,9.82
5,F1-C2-C4-C5 53°; C5-C6-C7-C8 -140°; C7-C8-C9-C10 -149°; S11 on C12 axial; C9 on C17 equatorial,10.52

## C#CON[C@@](C#N)(CCO)C(=O)c1cnsc1

conformer,shape,relative energy (kJ/mol)
1,C2-O3-N4-C5 141°; O3-N4-C5-C6 56°; N4-C5-C8-C9 -77°; C5-C8-C9-O10 59°; C8-C9-O10-H24 -170°; hydrogen bond N4-H···O10 2.08 Å,0.00
2,C2-O3-N4-C5 122°; O3-N4-C5-C6 -67°; N4-C5-C8-C9 36°; C5-C8-C9-O10 43°; C8-C9-O10-H24 53°; hydrogen bond N4-H···O10 2.19 Å; hydrogen bond O10-H···O12 2.15 Å,3.93
3,C2-O3-N4-C5 135°; O3-N4-C5-C6 52°; N4-C5-C8-C9 -80°; C5-C8-C9-O10 58°; C8-C9-O10-H24 -169°; hydrogen bond N4-H···O10 2.08 Å,12.25
4,C2-O3-N4-C5 121°; O3-N4-C5-C6 -58°; N4-C5-C8-C9 64°; C5-C8-C9-O10 -55°; C8-C9-O10-H24 -179°; hydrogen bond N4-H···O10 1.95 Å,13.24
5,C2-O3-N4-C5 134°; O3-N4-C5-C6 59°; N4-C5-C8-C9 -180°; C5-C8-C9-O10 179°; C8-C9-O10-H24 -178°,16.21

## C/C=C\C=C/c1ccc(C#N)cc1

conformer,shape,relative energy (kJ/mol)
1,C2-C3-C4-C5 -172°; C4-C5-C6-C7 39°,0.00
2,C2-C3-C4-C5 51°; C4-C5-C6-C7 33°,9.00
3,C2-C3-C4-C5 51°; C4-C5-C6-C7 39°,9.04